Conformers, calculated (gas phase, atoms numbered as in the SMILES, hydrogens last, machine-learned potential, ±0.1 kcal/mol)

CCCC(=O)O/N=C\C1CC1

{"conformer": "1", "shape": "C1-C2-C3-C4 -179°; C2-C3-C4-O5 0°; C3-C4-O6-N7 1°; C4-O6-N7-C8 -178°; N7-C8-C9-C10 145°", "delta_e_kcal_per_mol": 0.00}
{"conformer": "2", "shape": "C1-C2-C3-C4 -72°; C2-C3-C4-O5 -6°; C3-C4-O6-N7 1°; C4-O6-N7-C8 179°; N7-C8-C9-C10 36°", "delta_e_kcal_per_mol": 1.78}
{"conformer": "3", "shape": "C1-C2-C3-C4 -178°; C2-C3-C4-O5 98°; C3-C4-O6-N7 -4°; C4-O6-N7-C8 180°; N7-C8-C9-C10 36°", "delta_e_kcal_per_mol": 2.37}
{"conformer": "4", "shape": "C1-C2-C3-C4 69°; C2-C3-C4-O5 16°; C3-C4-O6-N7 -178°; C4-O6-N7-C8 179°; N7-C8-C9-C10 36°", "delta_e_kcal_per_mol": 2.52}
{"conformer": "5", "shape": "C1-C2-C3-C4 -179°; C2-C3-C4-O5 2°; C3-C4-O6-N7 -179°; C4-O6-N7-C8 -179°; N7-C8-C9-C10 36°", "delta_e_kcal_per_mol": 2.71}

CCCC(=O)O/N=C\CC(=O)O

{"conformer": "1", "shape": "C1-C2-C3-C4 72°; C2-C3-C4-O5 5°; C3-C4-O6-N7 0°; C4-O6-N7-C8 -179°; N7-C8-C9-C10 180°", "delta_e_kcal_per_mol": 0.00}
{"conformer": "2", "shape": "C1-C2-C3-C4 68°; C2-C3-C4-O5 25°; C3-C4-O6-N7 -174°; C4-O6-N7-C8 -175°; N7-C8-C9-C10 180°", "delta_e_kcal_per_mol": 0.56}
{"conformer": "3", "shape": "C1-C2-C3-C4 69°; C2-C3-C4-O5 16°; C3-C4-O6-N7 -178°; C4-O6-N7-C8 177°; N7-C8-C9-C10 180°", "delta_e_kcal_per_mol": 0.57}
{"conformer": "4", "shape": "C1-C2-C3-C4 57°; C2-C3-C4-O5 -103°; C3-C4-O6-N7 7°; C4-O6-N7-C8 -180°; N7-C8-C9-C10 -180°", "delta_e_kcal_per_mol": 0.77}
{"conformer": "5", "shape": "C1-C2-C3-C4 -58°; C2-C3-C4-O5 102°; C3-C4-O6-N7 -5°; C4-O6-N7-C8 -179°; N7-C8-C9-C10 179°", "delta_e_kcal_per_mol": 0.77}

CCCC(=O)O/N=C\CF

{"conformer": "1", "shape": "C1-C2-C3-C4 -180°; C2-C3-C4-O5 0°; C3-C4-O6-N7 1°; C4-O6-N7-C8 -179°; N7-C8-C9-F10 -180°", "delta_e_kcal_per_mol": 0.00}
{"conformer": "2", "shape": "C1-C2-C3-C4 -72°; C2-C3-C4-O5 -6°; C3-C4-O6-N7 3°; C4-O6-N7-C8 -179°; N7-C8-C9-F10 180°", "delta_e_kcal_per_mol": 0.07}
{"conformer": "3", "shape": "C1-C2-C3-C4 -68°; C2-C3-C4-O5 -18°; C3-C4-O6-N7 178°; C4-O6-N7-C8 -178°; N7-C8-C9-F10 178°", "delta_e_kcal_per_mol": 0.40}
{"conformer": "4", "shape": "C1-C2-C3-C4 -177°; C2-C3-C4-O5 98°; C3-C4-O6-N7 -3°; C4-O6-N7-C8 -180°; N7-C8-C9-F10 -180°", "delta_e_kcal_per_mol": 0.70}

CCCC(=O)O/N=C/Cc1ccccc1

{"conformer": "1", "shape": "C1-C2-C3-C4 -68°; C2-C3-C4-O5 -24°; C3-C4-O6-N7 172°; C4-O6-N7-C8 163°; N7-C8-C9-C10 115°", "delta_e_kcal_per_mol": 0.00}
{"conformer": "2", "shape": "C1-C2-C3-C4 68°; C2-C3-C4-O5 25°; C3-C4-O6-N7 -174°; C4-O6-N7-C8 -173°; N7-C8-C9-C10 116°", "delta_e_kcal_per_mol": 0.01}
{"conformer": "3", "shape": "C1-C2-C3-C4 -69°; C2-C3-C4-O5 -17°; C3-C4-O6-N7 176°; C4-O6-N7-C8 -180°; N7-C8-C9-C10 118°", "delta_e_kcal_per_mol": 0.02}
{"conformer": "4", "shape": "C1-C2-C3-C4 179°; C2-C3-C4-O5 -5°; C3-C4-O6-N7 175°; C4-O6-N7-C8 168°; N7-C8-C9-C10 113°", "delta_e_kcal_per_mol": 0.17}
{"conformer": "5", "shape": "C1-C2-C3-C4 180°; C2-C3-C4-O5 -1°; C3-C4-O6-N7 180°; C4-O6-N7-C8 178°; N7-C8-C9-C10 -118°", "delta_e_kcal_per_mol": 0.21}

CCCC(=O)O/N=C/OC(F)(F)F

{"conformer": "1", "shape": "C1-C2-C3-C4 68°; C2-C3-C4-O5 23°; C3-C4-O6-N7 -174°; C4-O6-N7-C8 -169°; N7-C8-O9-C10 0°", "delta_e_kcal_per_mol": 0.00}
{"conformer": "2", "shape": "C1-C2-C3-C4 -70°; C2-C3-C4-O5 -15°; C3-C4-O6-N7 177°; C4-O6-N7-C8 -179°; N7-C8-O9-C10 0°", "delta_e_kcal_per_mol": 0.00}
{"conformer": "3", "shape": "C1-C2-C3-C4 180°; C2-C3-C4-O5 0°; C3-C4-O6-N7 0°; C4-O6-N7-C8 -180°; N7-C8-O9-C10 0°", "delta_e_kcal_per_mol": 0.07}
{"conformer": "4", "shape": "C1-C2-C3-C4 -72°; C2-C3-C4-O5 -5°; C3-C4-O6-N7 1°; C4-O6-N7-C8 179°; N7-C8-O9-C10 0°", "delta_e_kcal_per_mol": 0.15}
{"conformer": "5", "shape": "C1-C2-C3-C4 -180°; C2-C3-C4-O5 0°; C3-C4-O6-N7 -180°; C4-O6-N7-C8 180°; N7-C8-O9-C10 0°", "delta_e_kcal_per_mol": 0.16}

CCCC(=O)O/N=C\OC(F)(F)F

{"conformer": "1", "shape": "C1-C2-C3-C4 69°; C2-C3-C4-O5 22°; C3-C4-O6-N7 -176°; C4-O6-N7-C8 -177°; N7-C8-O9-C10 -179°", "delta_e_kcal_per_mol": 0.00}
{"conformer": "2", "shape": "C1-C2-C3-C4 -70°; C2-C3-C4-O5 -16°; C3-C4-O6-N7 178°; C4-O6-N7-C8 -179°; N7-C8-O9-C10 -180°", "delta_e_kcal_per_mol": 0.00}
{"conformer": "3", "shape": "C1-C2-C3-C4 69°; C2-C3-C4-O5 22°; C3-C4-O6-N7 -174°; C4-O6-N7-C8 -173°; N7-C8-O9-C10 178°", "delta_e_kcal_per_mol": 0.02}
{"conformer": "4", "shape": "C1-C2-C3-C4 180°; C2-C3-C4-O5 0°; C3-C4-O6-N7 180°; C4-O6-N7-C8 -180°; N7-C8-O9-C10 180°", "delta_e_kcal_per_mol": 0.13}